Distorted molecules, calculated positions (bohr) and forces (hartree/bohr, ±0.00018). Atoms in the order of the SMILES, hydrogens last

O=P(O)(O)/C=C/CF

Energy above the relaxed shape: 0.3254 hartree

atom x y z Fx Fy Fz
O1 -2.453 -0.829 -3.312 -0.0382 -0.0185 0.0030
P2 -0.681 -2.450 -1.942 0.1449 0.3692 -0.1098
O3 -1.039 -4.946 -1.401 -0.1293 -0.2526 0.0953
O4 1.965 -2.558 -3.904 -0.0637 -0.0370 -0.0190
C5 0.618 -0.085 0.527 0.0312 -0.0216 0.0055
C6 -0.113 2.441 1.091 -0.1810 -0.4215 -0.4662
C7 0.556 3.544 2.777 0.1603 0.3623 0.4438
F8 2.798 2.583 4.408 -0.0566 0.0184 -0.0359
H9 -3.002 -4.834 -0.826 0.0596 -0.0252 -0.0142
H10 1.189 -3.305 -5.621 0.0296 0.0284 0.0609
H11 2.385 -0.831 1.393 -0.0158 0.0078 0.0012
H12 -1.865 2.302 -0.145 0.0103 0.0383 0.0203
H13 1.161 5.618 2.161 0.0015 -0.0315 0.0198
H14 -1.291 4.163 3.992 0.0473 -0.0166 -0.0047

Bond to hydrogen, length, relaxed length, force on H away from its neighbour:
O3–H9 2.049 1.818 -0.0625
O4–H10 2.027 1.818 -0.0734
C5–H11 2.104 2.044 -0.0155
C6–H12 2.149 2.050 -0.0226
C7–H13 2.247 2.063 -0.0341
C7–H14 2.296 2.062 -0.0450

O=C(CC(=O)c1ccncc1)Oc1ccccc1

Energy above the relaxed shape: 0.0208 hartree

atom x y z Fx Fy Fz
O1 -4.196 0.631 2.197 0.0027 -0.0007 -0.0007
C2 -2.751 -1.090 1.940 -0.0082 -0.0017 -0.0023
C3 -3.415 -3.698 0.995 -0.0005 0.0001 0.0013
C4 -1.446 -4.771 -0.794 0.0009 -0.0010 -0.0002
O5 -0.461 -6.794 -0.384 -0.0008 0.0010 -0.0001
C6 -0.758 -3.258 -3.084 -0.0005 0.0002 0.0001
C7 -2.111 -1.137 -3.855 0.0005 -0.0005 0.0000
C8 -1.302 0.155 -5.999 -0.0004 0.0007 0.0000
N9 0.710 -0.511 -7.360 0.0003 -0.0006 0.0000
C10 1.986 -2.559 -6.602 0.0001 0.0004 -0.0006
C11 1.332 -3.986 -4.505 0.0003 -0.0001 0.0001
O12 -0.246 -0.979 2.458 -0.0055 -0.0324 -0.0247
C13 0.752 1.289 2.921 -0.0231 0.0392 0.1425
C14 2.062 2.731 1.377 0.0196 0.0032 -0.0557
C15 3.138 5.024 2.077 0.0021 0.0127 0.0152
C16 2.862 5.920 4.532 0.0061 0.0013 -0.0165
C17 1.507 4.521 6.298 -0.0113 -0.0193 0.0005
C18 0.424 2.225 5.622 0.0134 -0.0050 -0.0524
H19 -3.546 -4.981 2.597 0.0000 -0.0003 0.0001
H20 -5.255 -3.583 0.081 0.0003 0.0000 0.0004
H21 -3.757 -0.470 -2.846 -0.0002 0.0001 0.0000
H22 -2.318 1.808 -6.643 0.0000 -0.0002 0.0001
H23 3.610 -3.070 -7.737 -0.0003 0.0001 0.0003
H24 2.412 -5.627 -3.952 0.0001 -0.0001 0.0000
H25 2.250 1.991 -0.517 0.0049 0.0048 -0.0062
H26 4.191 6.106 0.702 -0.0006 -0.0010 0.0003
H27 3.700 7.701 5.068 0.0004 0.0006 -0.0003
H28 1.289 5.215 8.206 -0.0002 -0.0001 0.0005
H29 -0.640 1.113 6.963 -0.0001 -0.0015 -0.0018

Bond to hydrogen, length, relaxed length, force on H away from its neighbour:
C3–H19 2.057 2.057 0.0003
C3–H20 2.058 2.058 -0.0004
C7–H21 2.043 2.043 0.0002
C8–H22 2.044 2.044 -0.0002
C10–H23 2.046 2.046 -0.0004
C11–H24 2.041 2.041 0.0001
C14–H25 2.042 2.042 0.0045
C15–H26 2.042 2.042 -0.0010
C16–H27 2.040 2.040 0.0006
C17–H28 2.042 2.042 0.0005
C18–H29 2.041 2.041 -0.0003

O=C(O)CC(=O)c1ccc(Cl)cc1

Energy above the relaxed shape: 0.3407 hartree

atom x y z Fx Fy Fz
O1 -5.071 1.276 6.742 0.1089 0.0170 -0.0202
C2 -2.816 1.781 5.815 -0.1813 -0.0734 -0.0370
O3 -1.533 3.613 6.273 0.0788 0.1172 0.0700
C4 -2.227 0.663 3.278 -0.0111 0.1522 0.0315
C5 0.113 1.464 2.218 -0.0159 -0.0816 -0.1676
O6 1.417 3.233 2.297 0.0464 0.0865 0.0686
C7 0.582 0.126 -0.474 -0.0244 -0.0799 -0.0658
C8 2.816 0.630 -2.121 -0.0091 0.1218 0.1207
C9 3.691 -0.316 -4.196 -0.2417 -0.1179 0.0244
C10 1.786 -2.763 -5.419 0.0202 0.1429 0.1644
Cl11 2.929 -3.655 -7.971 0.0188 -0.0508 -0.0881
C12 -0.323 -3.140 -3.846 0.0916 0.0942 0.0111
C13 -1.147 -1.940 -1.641 0.0960 0.0833 0.0596
H14 -0.005 4.056 5.251 -0.0190 -0.0149 0.0017
H15 -2.399 -0.992 3.653 0.0065 -0.2165 0.0374
H16 -3.947 0.696 2.216 -0.0040 0.0262 -0.0215
H17 3.882 2.689 -1.290 -0.0211 -0.0664 -0.0221
H18 5.228 -0.307 -4.918 0.1924 0.0192 -0.0945
H19 -1.234 -4.467 -4.493 -0.1110 -0.1396 -0.0587
H20 -2.444 -2.458 -0.188 -0.0211 -0.0193 -0.0140

Bond to hydrogen, length, relaxed length, force on H away from its neighbour:
O3–H14 1.891 1.850 -0.0198
C4–H15 1.706 2.061 0.2176
C4–H16 2.022 2.061 0.0151
C8–H17 2.463 2.043 -0.0721
C9–H18 1.698 2.039 0.2144
C12–H19 1.735 2.038 0.1870
C13–H20 2.015 2.041 0.0084

CC(=O)N[SiH2]OCc1ccco1

Energy above the relaxed shape: 0.0155 hartree

atom x y z Fx Fy Fz
C1 3.138 6.079 -2.612 0.0598 -0.0503 0.0433
C2 2.024 3.546 -1.927 0.0003 -0.0048 0.0103
O3 1.553 2.887 0.234 0.0001 0.0074 0.0106
N4 1.513 1.875 -3.781 0.0064 0.0087 -0.0556
Si5 0.302 -1.130 -3.177 -0.0094 -0.0021 -0.0122
O6 -2.609 -1.160 -2.175 0.0018 0.0095 -0.0080
C7 -3.483 -0.446 0.262 0.0071 -0.0170 0.0096
C8 -2.239 -2.103 2.196 -0.0309 0.0003 -0.0137
C9 -0.562 -1.621 3.992 0.0360 0.0003 0.0323
C10 -0.135 -3.999 5.349 -0.0051 0.0155 -0.0150
C11 -1.688 -5.661 4.179 0.0101 -0.0254 0.0205
O12 -2.992 -4.608 2.307 -0.0084 0.0167 -0.0160
H13 1.803 7.138 -3.404 -0.0545 0.0475 -0.0341
H14 4.705 5.779 -3.939 -0.0036 0.0047 0.0047
H15 3.801 6.917 -0.819 -0.0019 -0.0016 -0.0135
H16 1.900 2.445 -5.647 -0.0073 -0.0096 0.0316
H17 2.007 -2.424 -1.502 0.0064 -0.0052 0.0073
H18 0.206 -2.335 -5.730 0.0006 0.0044 0.0078
H19 -3.129 1.531 0.736 0.0043 -0.0027 -0.0043
H20 -5.509 -0.757 0.258 -0.0026 -0.0011 0.0001
H21 0.453 0.156 4.296 -0.0089 -0.0093 -0.0028
H22 1.182 -4.388 6.843 -0.0012 0.0009 0.0013
H23 -2.014 -7.676 4.531 0.0007 0.0132 -0.0042

Bond to hydrogen, length, relaxed length, force on H away from its neighbour:
C1–H13 1.879 2.060 0.0799
C1–H14 2.075 2.057 -0.0064
C1–H15 2.087 2.048 -0.0128
N4–H16 1.989 1.902 -0.0338
Si5–H17 2.718 2.772 0.0110
Si5–H18 2.825 2.775 -0.0089
C7–H19 2.064 2.057 -0.0028
C7–H20 2.050 2.058 0.0027
C9–H21 2.069 2.032 -0.0128
C10–H22 2.029 2.031 0.0000
C11–H23 2.071 2.030 -0.0137